Calculated tautomeric equilibria (gas phase, 298.15 K, ±0.6 kcal/mol)

tautomer A	tautomer B	ΔH (A to B) (kcal/mol)	ΔG (A to B) (kcal/mol)
C=C(O)c1ccc2c(c1)N=CC2C(C)C	CC(=O)c1ccc2c(C(C)C)c[nH]c2c1	-23.3	-23.8
C=C(O)C1C=CC2=C(C(C)C)C=NC2=C1	CC(=O)c1ccc2c(C(C)C)c[nH]c2c1	-45.9	-45.9
CC(=O)c1ccc2c(c1)N=CC2C(C)C	CC(=O)c1ccc2c(C(C)C)c[nH]c2c1	-10.7	-10.8
CC(=O)C1C=CC2=C(C(C)C)C=NC2=C1	CC(=O)c1ccc2c(C(C)C)c[nH]c2c1	-33.9	-33.4
CC(=O)c1ccc2c(c1)N=CC2C1CC1	CC(=O)c1ccc2c(C3CC3)c[nH]c2c1	-11.8	-11.9
C=C(O)c1ccc2c(c1)N=CC2C1CC1	CC(=O)c1ccc2c(C3CC3)c[nH]c2c1	-24.4	-24.9
CC(=O)C1C=CC2=C(C3CC3)C=NC2=C1	CC(=O)c1ccc2c(C3CC3)c[nH]c2c1	-34.5	-34.4
C=C(O)C1C=CC2=C(C3CC3)C=NC2=C1	CC(=O)c1ccc2c(C3CC3)c[nH]c2c1	-46.8	-46.5
C=C(O)C1C=CC2=C(C=O)C=NC2=C1	CC(=O)c1ccc2c(C=O)c[nH]c2c1	-48.8	-48.7
C=C(O)c1ccc2c(c1)N=CC2C=O	CC(=O)c1ccc2c(C=O)c[nH]c2c1	-30.0	-29.9
C=C(O)c1ccc2c(C=O)c[nH]c2c1	CC(=O)c1ccc2c(C=O)c[nH]c2c1	-12.8	-13.1
C=C(O)c1ccc2c(c1)N=CC2=CO	CC(=O)c1ccc2c(C=O)c[nH]c2c1	-28.9	-29.1
CC(=O)c1ccc2c(c1)N=CC2CN	CC(=O)c1ccc2c(CN)c[nH]c2c1	-10.7	-10.9
C=C(O)c1ccc2c(CN)c[nH]c2c1	CC(=O)c1ccc2c(CN)c[nH]c2c1	-13.3	-13.4
CC(=O)C1C=CC2=C(CN)C=NC2=C1	CC(=O)c1ccc2c(CN)c[nH]c2c1	-34.6	-34.1
C=C(O)c1ccc2c(c1)N=CC2CN	CC(=O)c1ccc2c(CN)c[nH]c2c1	-23.8	-24.4